## Enthalpies of homolysis, computed (isolated molecules, 298.15 K, some bonds left out, ±2 kJ/mol)

### CC(=O)Nc1ccc(C(C)=O)cc1

bond  radicals formed                    enthalpy of homolysis (kJ/mol)
C-C   [CH3] + CC(=O)c1ccc(N[C]=O)cc1     369
C-N   C[C]=O + CC(=O)c1ccc([NH])cc1      349
C-N   CC([NH])=O + CC(=O)c1cc[c]cc1      463
C-C   CC(=O)Nc1cc[c]cc1 + C[C]=O         416
C-C   CC(=O)Nc1ccc([C]=O)cc1 + [CH3]     356
C-H   [CH2]C(=O)Nc1ccc(C(C)=O)cc1 + [H]  410
N-H   CC(=O)[N]c1ccc(C(C)=O)cc1 + [H]    407
C-H   CC(=O)Nc1[c]cc(C(C)=O)cc1 + [H]    472
C-H   CC(=O)Nc1c[c]c(C(C)=O)cc1 + [H]    471
C-H   [CH2]C(=O)c1ccc(NC(C)=O)cc1 + [H]  405

### CC(=O)Nc1ccc(C2CC2)cc1

bond  radicals formed                   enthalpy of homolysis (kJ/mol)
C-C   [CH3] + O=[C]Nc1ccc(C2CC2)cc1     367
C-N   C[C]=O + [NH]c1ccc(C2CC2)cc1      341
C-N   CC([NH])=O + [c]1ccc(C2CC2)cc1    459
C-C   CC(=O)Nc1cc[c]cc1 + [CH]1CC1      473
C-H   [CH2]C(=O)Nc1ccc(C2CC2)cc1 + [H]  409
N-H   CC(=O)[N]c1ccc(C2CC2)cc1 + [H]    395
C-H   CC(=O)Nc1[c]cc(C2CC2)cc1 + [H]    472
C-H   CC(=O)Nc1c[c]c(C2CC2)cc1 + [H]    468
C-H   CC(=O)Nc1ccc([C]2CC2)cc1 + [H]    406
C-H   CC(=O)Nc1ccc(C2[CH]C2)cc1 + [H]   452

### CC(=O)Nc1ccc(CN)cc1

bond  radicals formed                 enthalpy of homolysis (kJ/mol)
C-C   [CH3] + NCc1ccc(N[C]=O)cc1      367
C-N   C[C]=O + [NH]c1ccc(CN)cc1       344
C-N   CC([NH])=O + NCc1cc[c]cc1       459
C-C   CC(=O)Nc1cc[c]cc1 + [CH2]N      401
C-N   [CH2]c1ccc(NC(C)=O)cc1 + [NH2]  304
C-H   [CH2]C(=O)Nc1ccc(CN)cc1 + [H]   409
N-H   CC(=O)[N]c1ccc(CN)cc1 + [H]     399
C-H   CC(=O)Nc1[c]cc(CN)cc1 + [H]     472
C-H   CC(=O)Nc1c[c]c(CN)cc1 + [H]     470
C-H   CC(=O)Nc1ccc([CH]N)cc1 + [H]    336
N-H   CC(=O)Nc1ccc(C[NH])cc1 + [H]    418

### CC(=O)Nc1ccc(Cl)cc1

bond  radicals formed                enthalpy of homolysis (kJ/mol)
C-C   [CH3] + O=[C]Nc1ccc(Cl)cc1     369
C-N   C[C]=O + [NH]c1ccc(Cl)cc1      345
C-N   CC([NH])=O + Clc1cc[c]cc1      460
C-Cl  CC(=O)Nc1cc[c]cc1 + [Cl]       407
C-H   [CH2]C(=O)Nc1ccc(Cl)cc1 + [H]  410
N-H   CC(=O)[N]c1ccc(Cl)cc1 + [H]    401
C-H   CC(=O)Nc1[c]cc(Cl)cc1 + [H]    473
C-H   CC(=O)Nc1c[c]c(Cl)cc1 + [H]    478

### CC(=O)Nc1ccc(N)cc1

bond  radicals formed               enthalpy of homolysis (kJ/mol)
C-C   [CH3] + Nc1ccc(N[C]=O)cc1     366
C-N   C[C]=O + [NH]c1ccc(N)cc1      332
C-N   CC([NH])=O + Nc1cc[c]cc1      458
C-N   CC(=O)Nc1cc[c]cc1 + [NH2]     434
C-H   [CH2]C(=O)Nc1ccc(N)cc1 + [H]  409
N-H   CC(=O)[N]c1ccc(N)cc1 + [H]    382
C-H   CC(=O)Nc1[c]cc(N)cc1 + [H]    472
C-H   CC(=O)Nc1c[c]c(N)cc1 + [H]    473
N-H   CC(=O)Nc1ccc([NH])cc1 + [H]   369

### CC(=O)Nc1ccc(O)cc1

bond  radicals formed               enthalpy of homolysis (kJ/mol)
C-C   [CH3] + O=[C]Nc1ccc(O)cc1     367
C-N   C[C]=O + [NH]c1ccc(O)cc1      338
C-N   CC([NH])=O + Oc1cc[c]cc1      459
C-O   CC(=O)Nc1cc[c]cc1 + [OH]      466
C-H   [CH2]C(=O)Nc1ccc(O)cc1 + [H]  409
N-H   CC(=O)[N]c1ccc(O)cc1 + [H]    391
C-H   CC(=O)Nc1[c]cc(O)cc1 + [H]    473
C-H   CC(=O)Nc1c[c]c(O)cc1 + [H]    473
O-H   CC(=O)Nc1ccc([O])cc1 + [H]    351

### CC(=O)Nc1ccc(OC(C)=O)cc1

bond  radicals formed                     enthalpy of homolysis (kJ/mol)
C-C   [CH3] + CC(=O)Oc1ccc(N[C]=O)cc1     368
C-N   C[C]=O + CC(=O)Oc1ccc([NH])cc1      345
C-N   CC([NH])=O + CC(=O)Oc1cc[c]cc1      460
C-O   CC(=O)Nc1cc[c]cc1 + CC([O])=O       420
C-O   CC(=O)Nc1ccc([O])cc1 + C[C]=O       305
C-C   CC(=O)Nc1ccc(O[C]=O)cc1 + [CH3]     390
C-H   [CH2]C(=O)Nc1ccc(OC(C)=O)cc1 + [H]  410
N-H   CC(=O)[N]c1ccc(OC(C)=O)cc1 + [H]    399
C-H   CC(=O)Nc1[c]cc(OC(C)=O)cc1 + [H]    473
C-H   CC(=O)Nc1c[c]c(OC(C)=O)cc1 + [H]    476

### CC(=O)Nc1ccc([N+](=O)[O-])cc1

bond  radicals formed                          enthalpy of homolysis (kJ/mol)
C-C   [CH3] + O=[C]Nc1ccc([N+](=O)[O-])cc1     372
C-N   C[C]=O + [NH]c1ccc([N+](=O)[O-])cc1      353
C-N   CC([NH])=O + O=[N+]([O-])c1cc[c]cc1      464
C-H   [CH2]C(=O)Nc1ccc([N+](=O)[O-])cc1 + [H]  410
N-H   CC(=O)[N]c1ccc([N+](=O)[O-])cc1 + [H]    412
C-H   CC(=O)Nc1[c]cc([N+](=O)[O-])cc1 + [H]    475
C-H   CC(=O)Nc1c[c]c([N+](=O)[O-])cc1 + [H]    483
C-N   CC(=O)Nc1cc[c]cc1 + O=[N+][O-]           314